**Vibrations of CP(C)[C@@H]1C[C@H]1B(O)O, C5H12BO2P (computed, gas phase, harmonic)**

Frequencies (harmonic, cm-1): 36, 62, 78, 122, 191, 196, 209, 225, 248, 297, 361, 395, 492, 511, 564, 648, 689, 726, 729, 760, 825, 859, 876, 913, 927, 950, 965, 1004, 1018, 1038, 1080, 1118, 1127, 1223, 1251, 1312, 1314, 1330, 1420, 1451, 1466, 1469, 1477, 1480, 1491, 3024, 3027, 3112, 3113, 3125, 3127, 3129, 3133, 3140, 3235, 3864, 3898
Zero-point energy: 108.4 kcal/mol
Entropy at 298.15 K (vibrations below 60 cm^-1 counted as 60): 440.9 J/(mol K)
Rotational constants (GHz): 2.577, 0.690, 0.634